Vibrations, calculated (gas phase, harmonic):

**CC[C@H](O)/C=C\[N+](=O)[O-], C5H9NO3**

Vibrational wavenumbers, cm⁻¹: 38, 99, 114, 142, 213, 246, 262, 352, 378, 467, 489, 527, 621, 707, 767, 792, 831, 904, 950, 981, 997, 1037, 1093, 1118, 1160, 1234, 1272, 1324, 1338, 1372, 1393, 1401, 1420, 1442, 1486, 1505, 1518, 1582, 1693, 3028, 3034, 3045, 3078, 3118, 3141, 3162, 3254, 3796
Zero-point energy: 91.4 kcal/mol
Entropy at 298.15 K (vibrations below 60 cm^-1 counted as 60): 400.1 J/(mol K)
Rotational constants (GHz): 4.052, 0.820, 0.758

**CC[C@H](O)/C=C\c1cccs1, C9H12OS**

Vibrational wavenumbers, cm⁻¹: 32, 50, 93, 130, 160, 211, 233, 242, 297, 315, 410, 444, 470, 541, 557, 599, 625, 711, 753, 766, 780, 788, 850, 871, 910, 918, 991, 994, 1048, 1063, 1080, 1094, 1116, 1141, 1146, 1230, 1264, 1284, 1319, 1325, 1372, 1393, 1414, 1426, 1440, 1479, 1487, 1504, 1516, 1566, 1679, 3019, 3038, 3042, 3083, 3111, 3136, 3150, 3169, 3217, 3231, 3256, 3842
Zero-point energy: 119.3 kcal/mol
Entropy at 298.15 K (vibrations below 60 cm^-1 counted as 60): 443.4 J/(mol K)
Rotational constants (GHz): 1.922, 0.499, 0.430

**CC[C@H](O)/C=C\c1ccncc1, C10H13NO**

Vibrational wavenumbers, cm⁻¹: 37, 50, 86, 120, 154, 209, 232, 246, 309, 330, 389, 402, 434, 479, 522, 583, 670, 692, 744, 768, 783, 811, 859, 887, 913, 982, 990, 1003, 1005, 1008, 1046, 1080, 1091, 1103, 1120, 1146, 1214, 1234, 1244, 1264, 1283, 1320, 1327, 1359, 1374, 1415, 1425, 1437, 1451, 1486, 1504, 1517, 1530, 1595, 1644, 1693, 3029, 3041, 3041, 3082, 3114, 3138, 3146, 3165, 3172, 3174, 3193, 3208, 3837
Zero-point energy: 132.9 kcal/mol
Entropy at 298.15 K (vibrations below 60 cm^-1 counted as 60): 447.1 J/(mol K)
Rotational constants (GHz): 1.806, 0.499, 0.431

**CC/C=C/[C@H](O)C(=O)O, C6H10O3**

Vibrational wavenumbers, cm⁻¹: 39, 44, 88, 116, 176, 238, 262, 311, 359, 405, 437, 443, 532, 591, 670, 748, 789, 834, 900, 941, 987, 1033, 1094, 1102, 1133, 1170, 1189, 1256, 1272, 1301, 1327, 1344, 1365, 1390, 1415, 1460, 1491, 1507, 1514, 1725, 1806, 3033, 3040, 3043, 3079, 3116, 3124, 3130, 3152, 3750, 3771
Zero-point energy: 98.7 kcal/mol
Entropy at 298.15 K (vibrations below 60 cm^-1 counted as 60): 418.1 J/(mol K)
Rotational constants (GHz): 3.384, 0.734, 0.641

**CC/C=C\[C@H](O)C(=O)O, C6H10O3**

Vibrational wavenumbers, cm⁻¹: 29, 53, 64, 148, 193, 258, 277, 310, 356, 383, 464, 524, 559, 588, 679, 731, 767, 802, 885, 924, 999, 1031, 1047, 1101, 1124, 1164, 1185, 1263, 1268, 1299, 1322, 1352, 1364, 1411, 1436, 1457, 1494, 1507, 1516, 1711, 1808, 3038, 3041, 3070, 3095, 3118, 3128, 3141, 3174, 3752, 3769
Zero-point energy: 98.9 kcal/mol
Entropy at 298.15 K (vibrations below 60 cm^-1 counted as 60): 415.0 J/(mol K)
Rotational constants (GHz): 2.600, 1.045, 0.819

**CC/C=C/[C@H](O)[C@H]1CO1, C7H12O2**

Vibrational wavenumbers, cm⁻¹: 42, 71, 109, 121, 186, 248, 259, 272, 355, 408, 459, 503, 547, 656, 781, 802, 854, 870, 917, 980, 991, 992, 1036, 1095, 1098, 1111, 1144, 1162, 1173, 1183, 1250, 1274, 1289, 1323, 1326, 1360, 1366, 1415, 1421, 1452, 1490, 1507, 1514, 1528, 1729, 3001, 3031, 3038, 3077, 3115, 3121, 3126, 3127, 3148, 3149, 3224, 3761
Zero-point energy: 113.8 kcal/mol
Entropy at 298.15 K (vibrations below 60 cm^-1 counted as 60): 412.5 J/(mol K)
Rotational constants (GHz): 4.549, 0.646, 0.610